# Bond lengths and angles of C=CC[C@@H]1CCC=C[C@@H]1C(C)C, computed (gas phase, atoms numbered as in the SMILES, hydrogens last)

| bond | length (Å) |
| --- | --- |
| C1=C2 | 1.332 |
| C2-C3 | 1.496 |
| C3-C4 | 1.536 |
| C4-C5 | 1.531 |
| C5-C6 | 1.525 |
| C6-C7 | 1.498 |
| C7=C8 | 1.336 |
| C8-C9 | 1.510 |
| C9-C10 | 1.540 |
| C10-C11 | 1.527 |
| C10-C12 | 1.526 |
| C9-C4 | 1.539 |
| C1-H13 | 1.083 |
| C1-H14 | 1.081 |
| C2-H15 | 1.087 |
| C3-H16 | 1.092 |
| C3-H17 | 1.091 |
| C4-H18 | 1.093 |
| C5-H19 | 1.093 |
| C5-H20 | 1.090 |
| C6-H21 | 1.095 |
| C6-H22 | 1.092 |
| C7-H23 | 1.084 |
| C8-H24 | 1.082 |
| C9-H25 | 1.100 |
| C10-H26 | 1.094 |
| C11-H27 | 1.092 |
| C11-H28 | 1.090 |
| C11-H29 | 1.088 |
| C12-H30 | 1.090 |
| C12-H31 | 1.088 |
| C12-H32 | 1.092 |

| angle | value (degrees) |
| --- | --- |
| C1-C2-C3 | 124.9 |
| C2-C3-C4 | 112.5 |
| C3-C4-C5 | 111.5 |
| C3-C4-C9 | 112.6 |
| C5-C4-C9 | 108.6 |
| C4-C5-C6 | 111.6 |
| C5-C6-C7 | 111.5 |
| C6-C7-C8 | 123.4 |
| C7-C8-C9 | 124.0 |
| C8-C9-C10 | 112.2 |
| C8-C9-C4 | 109.9 |
| C10-C9-C4 | 114.7 |
| C9-C10-C11 | 111.2 |
| C9-C10-C12 | 111.5 |